Computed enthalpies of isomers (gas phase, 298.15 K, ±0.2 kcal/mol):

**C12H14**

isomer: ΔH relative to the lowest isomer listed (kcal/mol)
c1ccc2c(c1)C[C@H]1CCC[C@@H]21: 0.0
c1ccc2c(c1)C[C@H]1CCC[C@H]21: 9.9

**C5H8O2**

C/C(C=O)=C\CO: 0.0
C/C(C=O)=C/CO: 2.2